Conformers (calculated, isolated molecules, atoms numbered as in the SMILES, hydrogens last, machine-learned potential, ±0.1 kcal/mol)

CS(=O)(=O)COc1ccc2ccccc2c1:

| conformer | shape | relative energy (kcal/mol) |
| --- | --- | --- |
| 1 | C1-S2-C5-O6 -53°; S2-C5-O6-C7 -97°; C5-O6-C7-C8 -159° | 0.00 |
| 2 | C1-S2-C5-O6 56°; S2-C5-O6-C7 180°; C5-O6-C7-C8 178° | 0.75 |
| 3 | C1-S2-C5-O6 -54°; S2-C5-O6-C7 -104°; C5-O6-C7-C8 33° | 0.90 |

CS(=O)(=O)COc1cccc2ccncc12:

| conformer | shape | relative energy (kcal/mol) |
| --- | --- | --- |
| 1 | C1-S2-C5-O6 -55°; S2-C5-O6-C7 -97°; C5-O6-C7-C8 21° | 0.00 |
| 2 | C1-S2-C5-O6 -59°; S2-C5-O6-C7 -177°; C5-O6-C7-C8 -3° | 0.82 |

CS(=O)(=O)COc1ncnc(O)n1:

| conformer | shape | relative energy (kcal/mol) |
| --- | --- | --- |
| 1 | C1-S2-C5-O6 63°; S2-C5-O6-C7 92°; C5-O6-C7-N8 14°; N10-C11-O12-H20 -180° | 0.00 |
| 2 | C1-S2-C5-O6 -118°; S2-C5-O6-C7 75°; C5-O6-C7-N8 -177°; N10-C11-O12-H20 0° | 0.59 |
| 3 | C1-S2-C5-O6 -69°; S2-C5-O6-C7 99°; C5-O6-C7-N8 177°; N10-C11-O12-H20 0° | 0.74 |
| 4 | C1-S2-C5-O6 65°; S2-C5-O6-C7 -101°; C5-O6-C7-N8 2°; N10-C11-O12-H20 180° | 0.98 |

CS(=O)(=O)COc1ncno1:

| conformer | shape | relative energy (kcal/mol) |
| --- | --- | --- |
| 1 | C1-S2-C5-O6 -63°; S2-C5-O6-C7 -94°; C5-O6-C7-N8 -14° | 0.00 |
| 2 | C1-S2-C5-O6 -67°; S2-C5-O6-C7 100°; C5-O6-C7-N8 -2° | 0.29 |
| 3 | C1-S2-C5-O6 58°; S2-C5-O6-C7 177°; C5-O6-C7-N8 -1° | 0.92 |
| 4 | C1-S2-C5-O6 -62°; S2-C5-O6-C7 -84°; C5-O6-C7-N8 161° | 2.11 |
| 5 | C1-S2-C5-O6 63°; S2-C5-O6-C7 -97°; C5-O6-C7-N8 178° | 3.28 |

CS(=O)(=O)C[P@](CS[C@H]1CCNC1)[C@@H]1CCCCCN1:

| conformer | shape | relative energy (kcal/mol) |
| --- | --- | --- |
| 1 | C1-S2-C5-P6 67°; S2-C5-P6-C7 -172°; C5-P6-C7-S8 78°; P6-C7-S8-C9 -163°; C7-S8-C9-C10 179° | 0.00 |
| 2 | C1-S2-C5-P6 -65°; S2-C5-P6-C7 -85°; C5-P6-C7-S8 -56°; P6-C7-S8-C9 150°; C7-S8-C9-C10 -60° | 0.44 |
| 3 | C1-S2-C5-P6 54°; S2-C5-P6-C7 169°; C5-P6-C7-S8 172°; P6-C7-S8-C9 -85°; C7-S8-C9-C10 70° | 1.47 |
| 4 | C1-S2-C5-P6 -98°; S2-C5-P6-C7 53°; C5-P6-C7-S8 71°; P6-C7-S8-C9 65°; C7-S8-C9-C10 59° | 2.09 |
| 5 | C1-S2-C5-P6 64°; S2-C5-P6-C7 -173°; C5-P6-C7-S8 -180°; P6-C7-S8-C9 99°; C7-S8-C9-C10 67° | 2.13 |